One bond to hydrogen stretched or pressed, calculated positions (Å) and forces (eV/Å, ±0.009). Atoms in the order of the SMILES, hydrogens last

| molecule | bond | relaxed length (Å) | length (Å) | force on H, away from its neighbour (eV/Å) | energy above the relaxed shape (eV) |
| --- | --- | --- | --- | --- | --- |
| CC(=O)O/C=C/CC=O | C7–H16 | 1.092 | 1.420 | -4.380 | 0.968 |
| C/C(Cl)=C\Oc1ccccc1 | C7–H16 | 1.080 | 1.296 | -4.223 | 0.558 |
| CN(/C=C\c1ccc([N+](=O)[O-])cc1)CC1CC1 | C17–H33 | 1.080 | 0.951 | 6.645 | 0.379 |
| O[C@H]1C=C[C@H](c2cccs2)C=C1 | C12–H22 | 1.083 | 1.192 | -2.766 | 0.166 |

## CC(=O)O/C=C/CC=O

Positions:
C1 0.139 -3.401 -1.098
C2 0.736 -2.034 -0.976
O3 1.742 -1.651 -1.505
O4 -0.035 -1.258 -0.166
C5 0.374 0.047 0.022
C6 -0.340 0.854 0.795
C7 0.057 2.272 1.030
C8 -1.036 3.266 0.732
O9 -2.153 2.970 0.390
H10 -0.863 -3.323 -1.515
H11 0.053 -3.852 -0.112
H12 0.767 -4.011 -1.737
H13 1.280 0.321 -0.498
H14 -1.246 0.489 1.261
H15 0.345 2.441 2.074
H16 1.195 2.629 0.260
H17 -0.751 4.326 0.866

Forces:
C1 0.019 0.010 0.012
C2 0.019 -0.012 -0.019
O3 -0.020 -0.007 0.010
O4 -0.013 0.025 0.014
C5 0.029 -0.082 -0.031
C6 0.259 0.114 -0.164
C7 2.728 0.828 -1.916
C8 0.280 0.177 -0.190
O9 0.010 -0.080 0.014
H10 -0.004 -0.005 -0.005
H11 -0.003 0.004 0.001
H12 -0.006 -0.001 -0.005
H13 -0.031 0.018 0.014
H14 0.001 0.052 0.014
H15 0.262 0.065 -0.168
H16 -3.518 -1.063 2.384
H17 -0.011 -0.041 0.034

## C/C(Cl)=C\Oc1ccccc1

Positions:
C1 -0.307 3.218 1.307
C2 0.374 2.805 0.051
Cl3 0.729 4.076 -1.075
C4 0.758 1.571 -0.271
O5 0.605 0.547 0.625
C6 0.240 -0.676 0.111
C7 -0.413 -0.818 -1.106
C8 -0.764 -2.095 -1.539
C9 -0.476 -3.209 -0.763
C10 0.168 -3.046 0.462
C11 0.530 -1.782 0.902
H12 -1.241 3.729 1.080
H13 0.321 3.908 1.871
H14 -0.513 2.345 1.920
H15 1.248 1.331 -1.204
H16 -0.713 0.223 -1.818
H17 -1.274 -2.211 -2.484
H18 -0.755 -4.196 -1.104
H19 0.394 -3.907 1.075
H20 1.038 -1.634 1.844

Forces:
C1 0.019 0.014 0.006
C2 0.007 -0.009 0.031
Cl3 0.002 0.007 -0.013
C4 0.008 0.020 -0.001
O5 0.000 -0.024 0.016
C6 -0.015 0.318 -0.093
C7 -0.918 2.968 -2.133
C8 -0.076 0.152 -0.156
C9 0.022 -0.017 0.052
C10 0.008 0.005 0.009
C11 -0.012 -0.078 -0.021
H12 -0.010 0.005 -0.005
H13 -0.010 -0.010 -0.009
H14 -0.002 -0.007 -0.003
H15 0.015 0.007 0.008
H16 0.972 -3.378 2.341
H17 0.002 -0.012 -0.001
H18 0.002 0.026 -0.003
H19 -0.002 0.000 -0.006
H20 -0.011 0.012 -0.019

## CN(/C=C\c1ccc([N+](=O)[O-])cc1)CC1CC1

Positions:
C1 -1.383 0.445 0.704
N2 -0.442 0.032 1.715
C3 0.798 0.589 1.852
C4 1.522 1.322 0.972
C5 1.336 1.467 -0.470
C6 0.926 0.392 -1.274
C7 0.802 0.527 -2.647
C8 1.104 1.751 -3.228
N9 0.969 1.903 -4.675
O10 1.258 2.987 -5.163
O11 0.571 0.939 -5.315
C12 1.545 2.830 -2.473
C13 1.662 2.677 -1.103
C14 -0.827 -1.060 2.584
C15 -0.702 -2.415 1.938
C16 -1.838 -2.941 1.108
C17 -1.546 -3.542 2.455
H18 -1.372 -0.182 -0.192
H19 -2.385 0.409 1.132
H20 -1.161 1.467 0.406
H21 1.212 0.452 2.846
H22 2.376 1.836 1.392
H23 0.734 -0.567 -0.815
H24 0.493 -0.296 -3.271
H25 1.782 3.760 -2.964
H26 2.000 3.509 -0.501
H27 -0.202 -1.013 3.478
H28 -1.865 -0.912 2.898
H29 0.297 -2.668 1.608
H30 -2.720 -2.323 1.021
H31 -1.604 -3.524 0.231
H32 -1.112 -4.530 2.489
H33 -2.149 -3.346 3.164

Forces:
C1 0.016 -0.018 -0.011
N2 0.012 -0.004 0.005
C3 0.004 0.016 -0.023
C4 -0.034 -0.020 0.013
C5 -0.004 -0.023 0.005
C6 0.003 0.039 -0.016
C7 0.007 0.032 0.006
C8 0.008 0.000 0.023
N9 0.004 0.012 0.035
O10 -0.001 -0.007 -0.011
O11 -0.003 -0.011 -0.023
C12 -0.015 -0.033 -0.034
C13 0.012 0.012 0.026
C14 -0.011 -0.005 0.011
C15 0.057 -0.015 -0.072
C16 0.073 -0.035 -0.041
C17 4.093 -1.413 -4.765
H18 -0.004 0.014 0.008
H19 -0.009 0.001 0.006
H20 -0.001 0.009 -0.003
H21 -0.004 -0.002 -0.004
H22 0.020 0.007 0.000
H23 -0.001 -0.023 0.014
H24 -0.006 -0.017 -0.013
H25 0.003 0.016 -0.001
H26 -0.004 -0.002 -0.005
H27 0.005 0.001 0.003
H28 -0.012 0.006 0.006
H29 -0.005 0.011 -0.010
H30 -0.020 0.014 0.010
H31 0.001 0.014 0.004
H32 0.047 0.027 -0.079
H33 -4.228 1.394 4.933

## O[C@H]1C=C[C@H](c2cccs2)C=C1

Positions:
O1 -0.911 3.876 0.021
C2 -0.729 2.561 -0.514
C3 0.706 2.146 -0.419
C4 1.114 1.020 0.167
C5 0.183 0.011 0.773
C6 0.349 -1.342 0.129
C7 0.757 -2.507 0.716
C8 0.803 -3.602 -0.191
C9 0.426 -3.243 -1.452
S10 0.017 -1.581 -1.544
C11 -1.249 0.462 0.734
C12 -1.654 1.589 0.149
H13 -0.673 3.836 0.951
H14 -1.007 2.671 -1.564
H15 1.426 2.833 -0.844
H16 2.169 0.780 0.206
H17 0.468 -0.135 1.822
H18 1.015 -2.573 1.763
H19 1.099 -4.603 0.080
H20 0.368 -3.862 -2.331
H21 -1.971 -0.198 1.200
H22 -2.808 1.886 0.150

Forces:
O1 0.025 0.000 0.013
C2 -0.091 0.082 -0.034
C3 -0.032 -0.033 0.025
C4 0.042 0.006 -0.002
C5 0.014 0.013 0.011
C6 0.001 -0.030 -0.003
C7 0.002 0.023 0.003
C8 -0.012 0.002 0.003
C9 0.006 0.018 0.006
S10 0.003 -0.012 0.012
C11 -0.153 0.000 0.023
C12 -2.485 0.597 0.010
H13 -0.010 0.001 -0.015
H14 0.000 -0.006 0.012
H15 0.007 0.011 -0.007
H16 -0.009 0.002 -0.003
H17 -0.005 0.006 -0.010
H18 -0.002 -0.002 -0.008
H19 0.003 -0.003 -0.003
H20 -0.004 -0.004 -0.011
H21 0.022 0.013 -0.015
H22 2.680 -0.683 -0.005